# Isomers (computed, isolated molecules, 298.15 K)

## C5H10N2OS (±0.008 eV)

isomer,ΔH relative to the lowest isomer listed (eV)
CC(=O)NC/C=N/CS,0.000
CC(=O)NC/C=N\CS,0.217

## C3H3N5S (±0.018 eV)

isomer,ΔH relative to the lowest isomer listed (eV)
N#Cc1nsnc1NN,0.000
N#CCNc1nnns1,0.470
N#CCSc1nnn[nH]1,0.525
N#CNCc1nnns1,0.689

## C5H11NOS (±0.016 eV)

isomer,ΔH relative to the lowest isomer listed (eV)
CCCC(=N)OCS,0.000
CS[C@H]1CO[C@H](N)C1,0.095
CCC(=N)C[S@](C)=O,0.689

## C8H15N (±0.018 eV)

isomer,ΔH relative to the lowest isomer listed (eV)
CC(C)(C)N1C=CCC1,0.000
C=C(C)[C@H]1C[N@]1C(C)C,0.852
CC[N@]1C[C@H]1C1CCC1,1.319